# Reaction enthalpies from bond strengths, calculated (isolated molecules, 298.15 K, bond dissociation enthalpies in kcal/mol, ±0.5 kcal/mol)

CSC1CCON1C#N + CCl → CSC + N#CN1OCCC1Cl; broken S-C in CSC1CCON1C#N 71.2, C-Cl in CCl 83.6; formed S-C in CSC 72.8, C-Cl in N#CN1OCCC1Cl 79.4; ΔH 154.8 - 152.2 = 2.6 kcal/mol